Reaction thermochemistry (calculated, isolated molecules, 298.15 K, ±1.8 kJ/mol)

reaction: type, reaction enthalpy (kJ/mol), Gibbs energy of reaction (kJ/mol)
C=C(C)C=N + Cl = CC(C=N)CCl: addition of hydrogen chloride to the C=C bond, -39.9, 3.7